Geometry and vibrations (calculated, isolated molecules, Å, at the energy minimum):

C/C=C(\C#N)c1ccc(SC)c(C(C)C)c1F, C14H16FNS

Harmonic vibrations (cm^-1): 35, 47, 69, 80, 90, 98, 136, 145, 149, 164, 189, 202, 217, 230, 241, 245, 266, 295, 323, 334, 366, 394, 419, 462, 485, 514, 584, 590, 617, 648, 678, 695, 727, 788, 823, 838, 878, 905, 916, 942, 971, 976, 979, 991, 995, 1037, 1067, 1119, 1145, 1154, 1176, 1186, 1227, 1246, 1284, 1320, 1351, 1361, 1367, 1385, 1404, 1422, 1423, 1450, 1473, 1488, 1490, 1491, 1495, 1498, 1506, 1512, 1524, 1599, 1645, 1683, 2274, 3038, 3039, 3041, 3048, 3076, 3101, 3109, 3113, 3132, 3137, 3139, 3143, 3148, 3165, 3191, 3209
Zero-point energy: 696 kJ/mol
Entropy at 298.15 K (vibrations below 60 cm^-1 counted as 60): 578.4 J/(mol K)
Rotational constants (GHz): 0.727, 0.264, 0.221

33
C/C=C(\C#N)c1ccc(SC)c(C(C)C)c1F
C -2.62 4.46 -0.51
C -1.52 3.46 -0.60
C -1.44 2.33 0.13
C -2.47 2.01 1.08
N -3.29 1.78 1.86
C -0.29 1.41 0.02
C 1.02 1.89 0.01
C 2.09 1.01 -0.09
C 1.87 -0.37 -0.20
S 3.31 -1.40 -0.36
C 3.34 -2.16 1.28
C 0.57 -0.89 -0.21
C 0.27 -2.37 -0.37
C -0.47 -2.66 -1.67
C -0.46 -2.94 0.84
C -0.46 0.03 -0.09
F -1.73 -0.41 -0.12
H -3.37 4.19 0.23
H -3.11 4.56 -1.48
H -2.22 5.44 -0.26
H -0.73 3.65 -1.31
H 1.20 2.95 0.12
H 3.10 1.38 -0.08
H 2.46 -2.79 1.43
H 4.23 -2.78 1.31
H 3.39 -1.40 2.05
H 1.24 -2.86 -0.44
H -1.46 -2.20 -1.68
H -0.60 -3.73 -1.79
H 0.08 -2.28 -2.53
H 0.07 -2.73 1.77
H -0.54 -4.03 0.74
H -1.47 -2.54 0.93

C/C=C(/C(=O)O)c1nc(C(C)=O)c[nH]1, C9H10N2O3

Harmonic vibrations (cm^-1): 15, 54, 76, 101, 104, 117, 143, 203, 216, 233, 254, 321, 352, 408, 446, 479, 546, 555, 598, 611, 647, 671, 692, 721, 763, 782, 829, 867, 939, 954, 1003, 1032, 1046, 1064, 1065, 1111, 1131, 1155, 1210, 1252, 1346, 1358, 1389, 1401, 1409, 1428, 1437, 1467, 1476, 1480, 1482, 1564, 1584, 1664, 1742, 1765, 3050, 3052, 3112, 3123, 3145, 3168, 3203, 3292, 3600, 3779
Zero-point energy: 486 kJ/mol
Entropy at 298.15 K (vibrations below 60 cm^-1 counted as 60): 489.4 J/(mol K)
Rotational constants (GHz): 1.424, 0.402, 0.315

24
C/C=C(/C(=O)O)c1nc(C(C)=O)c[nH]1
C -0.99 -1.85 -1.50
C -2.02 -1.01 -0.82
C -1.78 0.03 0.02
C -2.94 0.75 0.60
O -2.86 1.70 1.35
O -4.13 0.27 0.23
C -0.44 0.48 0.39
N 0.69 -0.04 -0.04
C 1.69 0.69 0.57
C 3.12 0.43 0.35
C 3.48 -0.70 -0.57
O 3.96 1.11 0.91
C 1.14 1.67 1.36
N -0.21 1.52 1.24
H -0.34 -2.33 -0.77
H -0.34 -1.24 -2.12
H -1.48 -2.61 -2.11
H -3.05 -1.24 -1.01
H -4.79 0.82 0.67
H 3.03 -0.52 -1.55
H 4.55 -0.77 -0.65
H 3.06 -1.63 -0.20
H 1.60 2.42 1.98
H -0.95 2.06 1.67

C/C=C(\C[P@@](C)c1nnc(N(C)c2nnncc2SC)o1)C(C)C, C15H23N6OPS

Harmonic vibrations (cm^-1): 5, 22, 29, 37, 41, 56, 60, 67, 89, 104, 106, 113, 136, 154, 161, 166, 196, 197, 214, 229, 234, 241, 257, 266, 282, 299, 316, 320, 345, 359, 369, 381, 413, 427, 450, 453, 467, 501, 514, 556, 612, 635, 673, 693, 701, 717, 735, 740, 764, 769, 807, 814, 850, 898, 901, 918, 923, 929, 929, 968, 973, 975, 980, 991, 1004, 1024, 1048, 1058, 1061, 1070, 1113, 1120, 1132, 1159, 1163, 1170, 1184, 1202, 1212, 1240, 1259, 1283, 1327, 1330, 1335, 1352, 1363, 1386, 1405, 1418, 1418, 1422, 1429, 1457, 1465, 1467, 1470, 1479, 1491, 1493, 1494, 1495, 1499, 1505, 1512, 1514, 1519, 1536, 1546, 1552, 1639, 1707, 3030, 3032, 3033, 3036, 3044, 3051, 3062, 3063, 3087, 3105, 3105, 3110, 3115, 3117, 3133, 3136, 3145, 3146, 3149, 3154, 3178, 3182, 3213
Zero-point energy: 990 kJ/mol
Entropy at 298.15 K (vibrations below 60 cm^-1 counted as 60): 735.7 J/(mol K)
Rotational constants (GHz): 0.314, 0.148, 0.136

47
C/C=C(\C[P@@](C)c1nnc(N(C)c2nnncc2SC)o1)C(C)C
C -4.80 -0.10 1.26
C -3.71 -0.93 0.65
C -2.48 -0.53 0.30
C -2.03 0.90 0.49
P -1.12 1.35 2.04
C -1.93 0.34 3.34
C 0.34 0.30 1.81
N 0.87 -0.59 2.59
N 2.02 -1.07 1.93
C 2.06 -0.42 0.81
N 2.97 -0.58 -0.20
C 3.61 -1.89 -0.27
C 2.80 0.14 -1.39
N 2.66 -0.58 -2.50
N 2.49 0.01 -3.67
N 2.41 1.32 -3.77
C 2.60 2.07 -2.68
C 2.86 1.55 -1.42
S 3.30 2.45 -0.00
C 3.38 4.12 -0.65
O 1.06 0.46 0.65
C -1.45 -1.49 -0.28
C -1.90 -2.94 -0.30
C -1.02 -1.07 -1.69
H -5.70 -0.16 0.65
H -4.54 0.94 1.37
H -5.06 -0.49 2.24
H -3.97 -1.97 0.49
H -2.88 1.58 0.45
H -1.37 1.21 -0.32
H -2.10 -0.69 3.01
H -2.88 0.81 3.59
H -1.29 0.34 4.22
H 4.45 -1.83 -0.96
H 3.96 -2.15 0.72
H 2.92 -2.65 -0.63
H 2.57 3.14 -2.86
H 3.71 4.73 0.18
H 2.40 4.47 -0.97
H 4.10 4.20 -1.46
H -0.57 -1.44 0.36
H -2.17 -3.30 0.69
H -2.76 -3.08 -0.97
H -1.09 -3.57 -0.67
H -1.88 -1.11 -2.37
H -0.26 -1.74 -2.07
H -0.61 -0.06 -1.73

C/C=C(\Cl)n1c(F)nnc1C#CNC(=O)c1cnsc1Cl, C11H6Cl2FN5OS

Harmonic vibrations (cm^-1): 12, 20, 30, 37, 54, 74, 79, 104, 122, 134, 151, 157, 211, 232, 235, 257, 271, 283, 329, 378, 398, 403, 426, 447, 466, 471, 493, 510, 522, 565, 601, 605, 650, 679, 715, 723, 750, 765, 797, 844, 852, 892, 934, 972, 979, 1008, 1063, 1066, 1082, 1130, 1158, 1211, 1259, 1317, 1329, 1380, 1389, 1416, 1417, 1490, 1494, 1504, 1514, 1561, 1573, 1618, 1719, 1746, 2346, 3046, 3112, 3152, 3181, 3226, 3590
Zero-point energy: 435 kJ/mol
Entropy at 298.15 K (vibrations below 60 cm^-1 counted as 60): 621.2 J/(mol K)
Rotational constants (GHz): 0.536, 0.098, 0.088

27
C/C=C(\Cl)n1c(F)nnc1C#CNC(=O)c1cnsc1Cl
C -1.81 1.23 2.02
C -1.46 -0.20 1.89
C -0.64 -0.89 2.68
Cl 0.16 -0.22 4.06
N -0.27 -2.22 2.40
C -0.40 -3.33 3.17
F -0.99 -3.26 4.33
N 0.10 -4.39 2.63
N 0.60 -3.99 1.40
C 0.39 -2.71 1.28
C 0.74 -1.88 0.19
C 0.99 -1.09 -0.68
N 1.25 -0.20 -1.66
C 0.42 0.88 -1.86
O -0.57 1.06 -1.19
C 0.80 1.82 -2.94
C -0.05 2.92 -3.26
N 0.33 3.73 -4.21
S 1.78 3.22 -4.81
C 1.90 1.88 -3.77
Cl 3.26 0.84 -3.85
H -2.89 1.34 2.17
H -1.56 1.75 1.09
H -1.29 1.70 2.85
H -1.88 -0.76 1.05
H 2.08 -0.32 -2.22
H -0.99 3.10 -2.75

C/C=C(/NC(=O)c1ccccc1)C(=O)OC, C12H13NO3

Harmonic vibrations (cm^-1): 26, 43, 48, 70, 82, 132, 144, 167, 174, 193, 217, 265, 277, 310, 348, 397, 409, 419, 444, 490, 591, 624, 627, 646, 702, 718, 726, 802, 812, 848, 862, 881, 898, 947, 995, 996, 1013, 1018, 1046, 1050, 1062, 1101, 1112, 1138, 1175, 1185, 1203, 1216, 1239, 1296, 1311, 1330, 1357, 1400, 1422, 1480, 1483, 1494, 1497, 1500, 1508, 1529, 1578, 1630, 1652, 1686, 1725, 1751, 3052, 3069, 3117, 3138, 3154, 3176, 3184, 3186, 3197, 3207, 3215, 3220, 3603
Zero-point energy: 610 kJ/mol
Entropy at 298.15 K (vibrations below 60 cm^-1 counted as 60): 527.1 J/(mol K)
Rotational constants (GHz): 1.185, 0.255, 0.212

29
C/C=C(/NC(=O)c1ccccc1)C(=O)OC
C 2.56 -2.21 -2.07
C 1.50 -1.22 -1.68
C 1.05 -0.96 -0.43
N 0.05 -0.03 -0.12
C -0.64 0.80 -0.96
O -0.45 0.85 -2.16
C -1.65 1.67 -0.29
C -2.08 2.80 -1.00
C -3.02 3.66 -0.45
C -3.55 3.39 0.81
C -3.15 2.26 1.51
C -2.20 1.41 0.97
C 1.51 -1.61 0.82
O 1.05 -1.32 1.91
O 2.45 -2.54 0.65
C 2.89 -3.16 1.87
H 2.27 -3.23 -1.83
H 3.50 -2.02 -1.56
H 2.73 -2.14 -3.14
H 1.04 -0.64 -2.46
H -0.11 0.05 0.87
H -1.66 2.97 -1.98
H -3.34 4.53 -1.00
H -4.29 4.06 1.24
H -3.57 2.05 2.48
H -1.91 0.52 1.52
H 2.07 -3.66 2.36
H 3.66 -3.87 1.57
H 3.30 -2.41 2.54

C/C=C(/NN)[C@@H]1CN1, C5H11N3

Harmonic vibrations (cm^-1): 82, 90, 142, 220, 229, 234, 310, 364, 377, 524, 586, 640, 695, 807, 812, 866, 896, 921, 965, 975, 1013, 1058, 1109, 1129, 1142, 1159, 1214, 1252, 1282, 1316, 1321, 1347, 1426, 1448, 1492, 1509, 1511, 1529, 1690, 1726, 3031, 3082, 3128, 3134, 3168, 3198, 3233, 3421, 3535, 3544, 3571
Zero-point energy: 439 kJ/mol
Entropy at 298.15 K (vibrations below 60 cm^-1 counted as 60): 383.7 J/(mol K)
Rotational constants (GHz): 2.318, 1.797, 1.105

19
C/C=C(/NN)[C@@H]1CN1
C -1.51 -0.44 -1.89
C -1.09 0.50 -0.80
C -0.07 0.32 0.05
N 0.23 1.18 1.11
N -0.32 2.47 1.13
C 0.83 -0.87 0.03
C 1.14 -1.63 1.26
N 2.13 -0.70 0.70
H -1.58 0.08 -2.85
H -0.83 -1.27 -2.02
H -2.50 -0.85 -1.68
H -1.70 1.39 -0.68
H 1.22 1.20 1.31
H -1.28 2.40 1.45
H -0.36 2.84 0.18
H 0.83 -1.43 -0.89
H 1.32 -2.69 1.17
H 0.70 -1.29 2.19
H 2.84 -1.22 0.20